**Calculated reaction enthalpies from bond strengths (isolated molecules, 298.15 K, bond dissociation enthalpies in kJ/mol, from a machine-learned potential, ±2 kJ/mol)**

OCCNCCl + O → OC(O)CNCCl + [H][H]
Broken: C-H in OCCNCCl 393, O-H in O 496
Formed: C-O in OC(O)CNCCl 414, H-H in [H][H] 435
ΔH = 889 - 849 = 40 kJ/mol

COC1COC(NC(C)=O)C1 + OO → COC1COC(O)C1 + CC(=O)NO
Broken: C-N in COC1COC(NC(C)=O)C1 400, O-O in OO 210
Formed: C-O in COC1COC(O)C1 417, N-O in CC(=O)NO 294
ΔH = 610 - 711 = -101 kJ/mol

O=CCN=CCC(F)(F)F + C → CC=NCC=O + CC(F)(F)F
Broken: C-C in O=CCN=CCC(F)(F)F 386, C-H in C 438
Formed: C-C in CC=NCC=O 385, C-H in CC(F)(F)F 444
ΔH = 824 - 829 = -5 kJ/mol